Conformers (computed, isolated molecules, atoms numbered as in the SMILES, hydrogens last, ±0.4 kJ/mol)

CC(C)[C@@]12CCOC[C@H]1CCC[C@@H](Cc1nn[nH]c1[Si](C)(C)C)C2:

conformer: shape, relative energy (kJ/mol)
1: C1-C2-C4-C5 -166°; C12-C13-C14-C15 -172°; C13-C14-C15-N16 56°; N18-C19-Si20-C21 122°, 0.0
2: C1-C2-C4-C5 -41°; C12-C13-C14-C15 -172°; C13-C14-C15-N16 56°; N18-C19-Si20-C21 2°, 15.4
3: C1-C2-C4-C5 71°; C12-C13-C14-C15 -172°; C13-C14-C15-N16 67°; N18-C19-Si20-C21 -177°, 16.1
4: C1-C2-C4-C5 57°; C12-C13-C14-C15 60°; C13-C14-C15-N16 84°; N18-C19-Si20-C21 33°, 19.6

CC(C)[C@@]12CCOC[C@H]1CCC[C@H](Cc1nn[nH]c1[Si](C)(C)C)C2:

1: C1-C2-C4-C5 -58°; C12-C13-C14-C15 -71°; C13-C14-C15-N16 64°; N18-C19-Si20-C21 -1°; C2 on C4 axial; C24 on C4 equatorial; C10 on C9 equatorial, 0.0
2: C1-C2-C4-C5 -84°; C12-C13-C14-C15 65°; C13-C14-C15-N16 59°; N18-C19-Si20-C21 4°; C2 on C4 axial; C24 on C4 equatorial; C10 on C9 equatorial, 2.1
3: C1-C2-C4-C5 -61°; C12-C13-C14-C15 68°; C13-C14-C15-N16 75°; N18-C19-Si20-C21 163°, 6.4
4: C1-C2-C4-C5 76°; C12-C13-C14-C15 167°; C13-C14-C15-N16 95°; N18-C19-Si20-C21 54°, 17.1
5: C1-C2-C4-C5 71°; C12-C13-C14-C15 58°; C13-C14-C15-N16 -88°; N18-C19-Si20-C21 133°, 19.8

CC(C)[C@@]12CCSC[C@@H]1CC[C@H](/N=C/c1nnns1)CC2:

1: C1-C2-C4-C5 56°; C11-C12-N13-C14 125°; N13-C14-C15-N16 -180°; C2 on C4 equatorial; C21 on C4 axial; C10 on C9 equatorial, 0.0
2: C1-C2-C4-C5 50°; C11-C12-N13-C14 112°; N13-C14-C15-N16 -180°; C2 on C4 axial; C21 on C4 equatorial; C10 on C9 axial, 8.0
3: C1-C2-C4-C5 59°; C11-C12-N13-C14 116°; N13-C14-C15-N16 180°, 9.2
4: C1-C2-C4-C5 55°; C11-C12-N13-C14 -63°; N13-C14-C15-N16 180°; C2 on C4 equatorial; C21 on C4 axial; C10 on C9 equatorial, 14.2
5: C1-C2-C4-C5 -67°; C11-C12-N13-C14 124°; N13-C14-C15-N16 -178°, 15.2

CC(C)[C@@]12CNC[C@H]1CCCC[C@H]2OC(F)(F)F:

1: C1-C2-C4-C5 -51°; C12-C13-O14-C15 -98°; C13-O14-C15-F16 57°, 0.0
2: C1-C2-C4-C5 164°; C12-C13-O14-C15 -103°; C13-O14-C15-F16 178°, 9.9
3: C1-C2-C4-C5 37°; C12-C13-O14-C15 -66°; C13-O14-C15-F16 83°, 14.7

CC(C)[C@@]12CNCC[C@@H]1CC[C@@H]1SCCCC[C@@H]1O2:

1: C1-C2-C4-C5 58°; C2 on C4 axial; O19 on C4 equatorial; C10 on C9 axial, 0.0
2: C1-C2-C4-C5 -73°, 14.7
3: C1-C2-C4-C5 -70°, 25.4
4: C1-C2-C4-C5 56°, 25.4
5: C1-C2-C4-C5 54°, 28.0

CC(C)[C@@]12CNCC[C@@H]1CC[C@H]1SCCCC[C@@H]1O2:

1: C1-C2-C4-C5 -179°; C2 on C4 axial; O19 on C4 equatorial; C10 on C9 axial, 0.0
2: C1-C2-C4-C5 -176°; C2 on C4 axial; O19 on C4 equatorial; C10 on C9 axial, 1.4
3: C1-C2-C4-C5 45°; C2 on C4 axial; O19 on C4 equatorial; C10 on C9 axial, 5.9
4: C1-C2-C4-C5 47°; C2 on C4 axial; O19 on C4 equatorial; C10 on C9 axial, 6.3
5: C1-C2-C4-C5 51°, 11.0